**Isomers, computed (isolated molecules, 298.15 K, ±1 kJ/mol)**

C6H7N7O2:

isomer	enthalpy above the lowest of these (kJ/mol)
N#C[C@H]1NCN[C@H]1C(=O)Nc1nnon1	8.1
N#C[C@H]1NCN[C@@H]1C(=O)Nc1nnon1	0.0

C12H10FN:

isomer	enthalpy above the lowest of these (kJ/mol)
C#CC/N=C\C=C/c1ccc(F)cc1	24.1
C#CC/N=C\C=C\c1ccc(F)cc1	10.9
C#CC/N=C/C=C\c1ccc(F)cc1	4.9
C#CC/N=C/C=C/c1ccc(F)cc1	0.0